Calculated isomers (isolated molecules, 298.15 K, ±0.3 kcal/mol)

**C17H29FN2O2**

isomer: relative enthalpy (kcal/mol)
C[C@H](O[C@H]1C[C@H](F)C[C@@H](C(C)(C)C)C1)c1[nH]ncc1CCO: 1.7
C[C@H](O[C@H]1C[C@@H](F)C[C@H](C(C)(C)C)C1)c1[nH]ncc1CCO: 1.5
C[C@H](O[C@H]1C[C@@H](F)C[C@@H](C(C)(C)C)C1)c1[nH]ncc1CCO: 0.3
C[C@H](O[C@H]1C[C@H](F)C[C@H](C(C)(C)C)C1)c1[nH]ncc1CCO: 0.0

**C9H16O**

C=C(C)/C=C\[C@H](O)C(C)C: 4.7
C=C(C)/C=C/[C@H](O)C(C)C: 0.0